## Computed enthalpies of isomers (gas phase, 298.15 K)

### C14H18O2S (±0.3 kcal/mol)

isomer: enthalpy above the lowest of these (kcal/mol)
- C=C[C@H](C[C@@H](C=C)[S@@](C)=O)Oc1ccccc1: 1.4
- C=C[C@H](C[C@@H](C=C)[S@](C)=O)Oc1ccccc1: 0.9
- C=C[C@@H](C[C@@H](C=C)Oc1ccccc1)[S@@](C)=O: 0.3
- C=C[C@@H](C[C@@H](C=C)Oc1ccccc1)[S@](C)=O: 0.0

### C10H11N3 (±0.2 kcal/mol)

- N#CCC/N=C\c1ccc(N)cc1: 5.4
- N#CCC/N=C/c1ccc(N)cc1: 0.0

### C10H7F3N8O (±0.3 kcal/mol)

- O/N=C/c1ncnc(N/C(=N/c2ccncn2)C(F)(F)F)n1: 4.6
- O/N=C\c1ncnc(N/C(=N/c2ccncn2)C(F)(F)F)n1: 2.1
- O/N=C\c1ncnc(N/C(=N\c2ccncn2)C(F)(F)F)n1: 0.1
- O/N=C/c1ncnc(N/C(=N\c2ccncn2)C(F)(F)F)n1: 0.0

### C11H12ClN3O3 (±0.3 kcal/mol)

- NC(=O)c1oc(C=O)cc1/N=N/[C@H]1CCC[C@H]1Cl: 1.2
- NC(=O)c1oc(C=O)cc1/N=N/[C@H]1CCC[C@@H]1Cl: 0.0

### C7H11N3O (±0.2 kcal/mol)

- CN(C)[C@H]1C(=O)N[C@H]1CC#N: 0.2
- CN(C)[C@H]1C(=O)N[C@@H]1CC#N: 0.0

### C4H7ClO (±0.16 kcal/mol)

- C/C(Cl)=C\CO: 1.3
- C/C(Cl)=C/CO: 0.0